Conformers, calculated (isolated molecules, atoms numbered as in the SMILES, hydrogens last, machine-learned potential, ±0.1 kcal/mol)

C[P@@](CBr)[C@@H](O[C@H]1CC[C@@]1(C)C(F)(F)F)c1cccc2nn[nH]c12:

conformer,shape,energy above the lowest (kcal/mol)
1,C1-P2-C3-Br4 172°; C1-P2-C5-O6 -50°; P2-C5-O6-C7 -158°; C5-O6-C7-C8 85°; C9-C10-C12-F13 48°,0.00
2,C1-P2-C3-Br4 43°; C1-P2-C5-O6 -34°; P2-C5-O6-C7 -163°; C5-O6-C7-C8 91°; C9-C10-C12-F13 -73°,3.31
3,C1-P2-C3-Br4 -75°; C1-P2-C5-O6 -52°; P2-C5-O6-C7 -163°; C5-O6-C7-C8 76°; C9-C10-C12-F13 43°,3.49

C[P@@](CBr)[C@@H](O[C@H]1CC[C@]1(C)C(F)(F)F)c1cccc2nn[nH]c12:

conformer,shape,energy above the lowest (kcal/mol)
1,C1-P2-C3-Br4 170°; C1-P2-C5-O6 -55°; P2-C5-O6-C7 -164°; C5-O6-C7-C8 64°; C9-C10-C12-F13 73°,0.00
2,C1-P2-C3-Br4 48°; C1-P2-C5-O6 71°; P2-C5-O6-C7 -130°; C5-O6-C7-C8 172°; C9-C10-C12-F13 70°,0.15
3,C1-P2-C3-Br4 45°; C1-P2-C5-O6 63°; P2-C5-O6-C7 -125°; C5-O6-C7-C8 171°; C9-C10-C12-F13 -170°,2.06
4,C1-P2-C3-Br4 -74°; C1-P2-C5-O6 -53°; P2-C5-O6-C7 -164°; C5-O6-C7-C8 68°; C9-C10-C12-F13 -50°,2.09
5,C1-P2-C3-Br4 -70°; C1-P2-C5-O6 73°; P2-C5-O6-C7 -171°; C5-O6-C7-C8 71°; C9-C10-C12-F13 71°,2.50

C[P@@](CBr)[C@@H]1NC[C@@H](Br)[C@@H](CO)S1:

conformer,shape,energy above the lowest (kcal/mol)
1,C1-P2-C3-Br4 48°; C1-P2-C5-N6 -174°; C8-C10-C11-O12 62°; C10-C11-O12-H27 -179°; P2 on C5 equatorial; Br9 on C8 equatorial; C11 on C10 axial,0.00
2,C1-P2-C3-Br4 49°; C1-P2-C5-N6 -173°; C8-C10-C11-O12 -167°; C10-C11-O12-H27 -179°; P2 on C5 equatorial; Br9 on C8 equatorial; C11 on C10 axial,1.11
3,C1-P2-C3-Br4 -77°; C1-P2-C5-N6 -52°; C8-C10-C11-O12 -178°; C10-C11-O12-H27 -53°; P2 on C5 equatorial; Br9 on C8 equatorial; C11 on C10 axial,1.52
4,C1-P2-C3-Br4 48°; C1-P2-C5-N6 -169°; C8-C10-C11-O12 81°; C10-C11-O12-H27 63°; hydrogen bond N6-H···O12 2.18 Å,2.16
5,C1-P2-C3-Br4 -78°; C1-P2-C5-N6 -54°; C8-C10-C11-O12 62°; C10-C11-O12-H27 -179°; P2 on C5 equatorial; Br9 on C8 equatorial; C11 on C10 axial,2.83

C[P@@](CBr)[C@@H]1NC[C@H](Br)[C@H](CO)S1:

conformer,shape,energy above the lowest (kcal/mol)
1,C1-P2-C3-Br4 43°; C1-P2-C5-N6 -38°; C8-C10-C11-O12 59°; C10-C11-O12-H27 -164°; P2 on C5 equatorial; Br9 on C8 axial; C11 on C10 equatorial,0.00
2,C1-P2-C3-Br4 -75°; C1-P2-C5-N6 -173°; C8-C10-C11-O12 58°; C10-C11-O12-H27 -162°; P2 on C5 equatorial; Br9 on C8 axial; C11 on C10 equatorial,0.43
3,C1-P2-C3-Br4 171°; C1-P2-C5-N6 71°; C8-C10-C11-O12 58°; C10-C11-O12-H27 -171°; P2 on C5 equatorial; Br9 on C8 axial; C11 on C10 equatorial,1.02
4,C1-P2-C3-Br4 48°; C1-P2-C5-N6 -176°; C8-C10-C11-O12 -81°; C10-C11-O12-H27 -63°; hydrogen bond N6-H···O12 2.11 Å,1.10
5,C1-P2-C3-Br4 -78°; C1-P2-C5-N6 -52°; C8-C10-C11-O12 164°; C10-C11-O12-H27 60°; P2 on C5 equatorial; Br9 on C8 axial; C11 on C10 equatorial,1.49

C[P@@](CBr)c1cc(OCc2nnon2)ccc1C(C)(C)C:

conformer,shape,energy above the lowest (kcal/mol)
1,C1-P2-C3-Br4 49°; C1-P2-C5-C6 -30°; C6-C7-O8-C9 -1°; C7-O8-C9-C10 73°; O8-C9-C10-N11 -129°,0.00
2,C1-P2-C3-Br4 -71°; C1-P2-C5-C6 -39°; C6-C7-O8-C9 5°; C7-O8-C9-C10 70°; O8-C9-C10-N11 55°,0.33
3,C1-P2-C3-Br4 53°; C1-P2-C5-C6 -23°; C6-C7-O8-C9 -176°; C7-O8-C9-C10 74°; O8-C9-C10-N11 63°,0.49
4,C1-P2-C3-Br4 -72°; C1-P2-C5-C6 -35°; C6-C7-O8-C9 176°; C7-O8-C9-C10 -177°; O8-C9-C10-N11 68°,1.00

C[P@@](CBr)c1nnsc1F:

conformer,shape,energy above the lowest (kcal/mol)
1,C1-P2-C3-Br4 52°; C1-P2-C5-N6 24°,0.00
2,C1-P2-C3-Br4 170°; C1-P2-C5-N6 -43°,0.32
3,C1-P2-C3-Br4 -74°; C1-P2-C5-N6 -48°,0.37
4,C1-P2-C3-Br4 -74°; C1-P2-C5-N6 -110°,1.39
5,C1-P2-C3-Br4 168°; C1-P2-C5-N6 126°,2.37